Calculated geometry and vibrations (isolated molecules, Å, at the energy minimum):

C=C[C@H](S/C=C\C(F)F)c1ccc(N)cc1, C12H13F2NS:

29
C=C[C@H](S/C=C\C(F)F)c1ccc(N)cc1
C -1.4905 2.3255 0.1407
H -1.7859 -4.0686 -2.4295
H 1.5460 -0.5697 0.2547
H -0.7248 0.4442 -2.0724
C -0.9894 -0.3440 -1.3796
H -0.5006 1.1870 1.6338
H -1.9634 -4.6365 -0.8767
F 4.8750 1.8893 -0.4474
H 3.5814 2.5192 0.9274
C -2.0847 3.1408 1.0091
S 1.1173 1.7913 -0.0346
N -2.1081 -3.8599 -1.4996
C -1.2361 -1.1529 0.8569
C -0.5391 1.2397 0.5459
H -1.1872 -0.9942 1.9268
H -2.7711 3.9063 0.6785
C -1.6106 -2.4003 0.3718
H -1.8525 -3.1979 1.0621
C -1.3620 -1.5832 -1.8727
C 2.0736 0.3743 0.3210
C -1.6780 -2.6311 -1.0015
H 3.9271 -0.5332 0.7116
H -1.9004 3.0594 2.0722
F 5.1139 1.4926 1.6846
H -1.4095 -1.7465 -2.9416
C 4.1825 1.6397 0.7022
H -1.6832 2.4220 -0.9215
C 3.3847 0.3936 0.5834
C -0.9244 -0.1066 -0.0056

Vibrational wavenumbers, cm⁻¹: 22, 28, 30, 43, 60, 78, 117, 134, 158, 220, 249, 278, 289, 340, 345, 393, 412, 417, 426, 498, 524, 534, 556, 612, 636, 648, 652, 735, 745, 767, 773, 828, 832, 840, 874, 944, 950, 965, 966, 974, 1009, 1032, 1067, 1088, 1090, 1140, 1142, 1151, 1199, 1209, 1224, 1234, 1283, 1311, 1322, 1345, 1354, 1364, 1384, 1426, 1458, 1475, 1557, 1633, 1657, 1661, 1674, 1688, 3073, 3106, 3146, 3163, 3164, 3168, 3171, 3184, 3188, 3195, 3242, 3570, 3673
Zero-point energy: 141.7 kcal/mol
Entropy at 298.15 K (vibrations below 60 cm^-1 counted as 60): 547.0 J/(mol K)
Rotational constants (GHz): 0.663, 0.233, 0.193

O=C[C@H]1C=C1c1ccc(F)cc1, C10H7FO:

19
O=C[C@H]1C=C1c1ccc(F)cc1
C 2.0759 -1.8890 -1.6153
C -0.2040 0.4961 2.4023
H 2.5021 0.2274 -1.8373
H 1.2296 -2.6052 -1.6077
H -2.1887 0.8166 -0.9088
O 3.2158 -2.2648 -1.4749
H 0.3251 0.4159 3.3397
F -2.1117 1.2246 3.5525
H -0.0594 -0.1197 -3.5104
H 1.4265 -0.1544 1.1672
C -1.6402 0.7287 0.0184
C -0.3102 0.2943 -0.0056
C -2.2536 1.0447 1.2197
C -1.5198 0.9207 2.3894
C 1.6754 -0.4764 -1.8007
C 0.3816 -0.1815 -2.5348
H -3.2783 1.3809 1.2650
C 0.3992 0.1815 1.1915
C 0.3347 -0.0404 -1.2501

Vibrational wavenumbers, cm⁻¹: 48, 50, 92, 152, 192, 291, 326, 357, 396, 421, 460, 468, 527, 575, 629, 651, 694, 740, 822, 832, 858, 886, 965, 981, 988, 1026, 1033, 1059, 1105, 1115, 1137, 1174, 1228, 1270, 1309, 1317, 1322, 1412, 1441, 1544, 1634, 1653, 1766, 1836, 2896, 3115, 3195, 3196, 3220, 3221, 3300
Zero-point energy: 87.1 kcal/mol
Entropy at 298.15 K (vibrations below 60 cm^-1 counted as 60): 422.3 J/(mol K)
Rotational constants (GHz): 2.501, 0.443, 0.387

COC(=O)[C@H]1CCCNC1, C7H13NO2:

23
COC(=O)[C@H]1CCCNC1
H -0.6799 0.8066 -3.3109
C -1.6657 0.8231 -2.8536
H -0.1782 0.3722 2.6634
H -2.3697 0.2430 -3.4387
C -0.8219 0.0697 0.6479
C 1.9492 -0.5404 1.2724
C -0.8106 0.7905 -0.6804
C 0.0043 0.8310 1.6879
H 1.3957 -0.8966 -0.7761
H -1.8668 0.0212 0.9649
H 1.8553 -1.0540 2.2344
H 3.0128 -0.4805 1.0439
H 1.5977 -2.3661 0.1671
O -0.1624 1.7738 -0.9458
H -0.4620 -1.8855 1.4380
C -0.2854 -1.3611 0.4953
H -0.3230 1.8677 1.7439
H 1.6218 1.3555 0.6083
N 1.4389 0.8141 1.4440
H -1.9970 1.8541 -2.7632
O -1.6281 0.1973 -1.5664
C 1.2115 -1.3459 0.2046
H -0.8365 -1.8898 -0.2808

Vibrational wavenumbers, cm⁻¹: 34, 99, 143, 157, 183, 254, 275, 344, 386, 398, 457, 512, 579, 683, 784, 806, 835, 851, 889, 898, 940, 963, 1031, 1034, 1072, 1085, 1145, 1158, 1185, 1197, 1215, 1228, 1239, 1281, 1312, 1352, 1357, 1380, 1384, 1402, 1410, 1478, 1482, 1488, 1491, 1496, 1505, 1508, 1509, 1780, 3014, 3021, 3030, 3033, 3050, 3065, 3075, 3090, 3101, 3105, 3146, 3179, 3527
Zero-point energy: 127.4 kcal/mol
Entropy at 298.15 K (vibrations below 60 cm^-1 counted as 60): 404.5 J/(mol K)
Rotational constants (GHz): 2.480, 0.942, 0.853

C=C(c1cccc(C=O)c1B(O)O)[C@H](CO)NO, C11H14BNO5:

32
C=C(c1cccc(C=O)c1B(O)O)[C@H](CO)NO
H 1.5366 0.8198 1.5305
C -0.3356 3.7309 -0.6532
O -1.2093 2.2957 2.1545
C -1.7199 -1.1815 1.4387
C -1.0310 -0.2915 -1.8287
C -0.5847 2.3203 -1.0390
N 0.7371 -2.4778 -0.8715
O 1.9502 -3.2552 -0.8093
O 0.9157 1.3206 2.0785
C -1.0762 0.7304 -2.7724
H -0.9294 2.4559 3.0595
C -0.7503 -0.0201 -0.4869
H 1.1415 -1.4312 2.3491
H 1.0419 -1.6018 -1.2870
O 2.2533 -0.6989 0.8215
B -0.2443 1.6343 1.4533
C 1.5156 -1.7781 1.3881
C -0.8475 2.0375 -2.3792
H -2.4822 -0.4171 1.4956
H 1.7440 -4.0075 -1.3670
H -1.2258 -1.3120 -2.1286
H -0.0980 3.9047 0.4092
C -0.5318 1.3059 -0.0700
H -1.7546 -1.9815 2.1671
H -0.0783 -3.1054 0.9280
O -0.3776 4.6592 -1.4293
H -0.8707 2.8563 -3.0846
H -1.2972 0.4999 -3.8049
H 2.1680 -2.6338 1.5461
C 0.3326 -2.1869 0.5043
C -0.7657 -1.1355 0.5049
H 2.8736 -1.0558 0.1828

Vibrational wavenumbers, cm⁻¹: 34, 41, 61, 95, 99, 109, 124, 137, 159, 176, 196, 220, 224, 260, 288, 296, 308, 334, 344, 361, 380, 437, 451, 525, 549, 554, 581, 605, 641, 682, 721, 740, 752, 771, 774, 826, 828, 831, 898, 935, 942, 950, 958, 1005, 1018, 1022, 1028, 1055, 1071, 1096, 1104, 1144, 1152, 1181, 1206, 1229, 1264, 1295, 1309, 1316, 1339, 1369, 1374, 1400, 1412, 1419, 1436, 1451, 1479, 1498, 1506, 1513, 1608, 1631, 1679, 1751, 2961, 3056, 3080, 3135, 3140, 3185, 3198, 3209, 3234, 3467, 3682, 3838, 3844, 3847
Zero-point energy: 157.9 kcal/mol
Entropy at 298.15 K (vibrations below 60 cm^-1 counted as 60): 565.5 J/(mol K)
Rotational constants (GHz): 0.629, 0.318, 0.266

COC[C@H]1C(=O)N[C@H]1c1ccc(F)cc1, C11H12FNO2:

27
COC[C@H]1C(=O)N[C@H]1c1ccc(F)cc1
H 2.7221 0.3371 0.3607
H 1.2312 -2.0462 1.7348
C 0.8383 -1.4074 0.9360
H 3.4237 -1.1752 0.9848
H 0.8413 2.2207 -2.8401
H -0.3408 -2.8941 -0.0484
H 3.5534 -0.7824 -0.7437
H 0.7206 -0.3950 1.3414
H -1.7272 1.2388 1.2697
C -0.2265 0.7153 -1.7156
F 0.5215 4.2076 -1.2284
H -1.7775 -1.4097 -1.2627
O 1.7149 -1.3922 -0.1690
H -0.8406 3.5308 0.8554
C -0.6760 2.7316 0.1484
C -0.9521 0.4314 -0.5580
C -0.4833 -1.9419 0.4603
C 0.0403 2.9733 -1.0071
C 0.2776 1.9869 -1.9493
C -1.1697 1.4480 0.3673
C -1.4327 -0.9727 -0.3251
O -1.7847 -2.5823 2.5438
H -0.0425 -0.0711 -2.4354
C -1.6112 -2.0106 1.5013
N -2.3854 -1.1486 0.7715
C 2.9149 -0.7156 0.1323
H -3.3493 -0.8766 0.8752

Vibrational wavenumbers, cm⁻¹: 28, 36, 44, 76, 112, 126, 185, 204, 237, 258, 329, 334, 379, 399, 419, 432, 471, 525, 552, 608, 641, 680, 725, 754, 793, 832, 838, 861, 899, 950, 961, 981, 1012, 1012, 1034, 1051, 1114, 1143, 1165, 1175, 1177, 1188, 1197, 1233, 1237, 1265, 1266, 1284, 1317, 1322, 1340, 1382, 1389, 1434, 1450, 1482, 1500, 1510, 1525, 1553, 1645, 1660, 1853, 2990, 2998, 3030, 3055, 3064, 3103, 3142, 3185, 3194, 3216, 3216, 3615
Zero-point energy: 134.9 kcal/mol
Entropy at 298.15 K (vibrations below 60 cm^-1 counted as 60): 492.5 J/(mol K)
Rotational constants (GHz): 0.947, 0.403, 0.326

COC[C@H]1C(=O)N[C@@H]1c1ccc(F)cc1, C11H12FNO2:

27
COC[C@H]1C(=O)N[C@@H]1c1ccc(F)cc1
H 1.4573 2.7767 -0.8395
H 1.3212 4.5148 0.7449
H -0.2972 0.3306 1.3277
H -0.4478 4.3286 0.7107
C 0.1045 -2.4226 -0.6259
H -0.1904 -4.2658 -1.7167
C 1.0321 0.7404 -0.3773
O 3.4530 0.7008 0.3817
H 1.1834 -2.4955 -0.6219
C -2.6761 -2.2418 -0.6126
H 1.0280 0.3834 -1.4063
C 0.4750 3.9811 1.1852
N 1.6193 -0.5936 1.1144
F -2.7661 -4.2589 -1.8086
H -3.7548 -2.1972 -0.6155
C -2.0302 -3.3020 -1.2198
O 0.6275 2.5874 1.0410
H 1.8762 -1.0389 1.9804
C -0.6514 -3.4158 -1.2363
H -0.2772 2.3980 -0.8043
H -2.3901 -0.4263 0.4859
H 0.4321 4.1921 2.2493
C -1.9026 -1.2604 -0.0022
C -0.5114 -1.3356 -0.0064
C 2.3069 0.3425 0.3846
C 0.2939 -0.2261 0.6011
C 0.6846 2.2041 -0.3133

Vibrational wavenumbers, cm⁻¹: 28, 40, 62, 71, 100, 133, 179, 205, 220, 247, 314, 322, 388, 417, 419, 426, 496, 527, 567, 577, 640, 727, 731, 758, 806, 834, 838, 850, 885, 923, 962, 983, 1002, 1032, 1036, 1068, 1105, 1113, 1172, 1174, 1177, 1187, 1200, 1233, 1236, 1258, 1266, 1293, 1313, 1321, 1346, 1387, 1391, 1416, 1454, 1482, 1501, 1509, 1523, 1553, 1645, 1660, 1858, 2983, 3001, 3025, 3060, 3083, 3100, 3146, 3177, 3190, 3216, 3216, 3612
Zero-point energy: 134.9 kcal/mol
Entropy at 298.15 K (vibrations below 60 cm^-1 counted as 60): 495.4 J/(mol K)
Rotational constants (GHz): 1.308, 0.289, 0.251